## Tautomers, calculated (gas phase, 298.15 K, ±0.02 eV)

tautomer A	tautomer B	ΔH (A to B) (eV)	ΔG (A to B) (eV)	B at equilibrium (%)
CCNC(=O)C(N)Oc1ccccc1	CCNC(O)C(=N)Oc1ccccc1	0.806	0.810	<1
CCNC(=O)C(N)Oc1ccccc1	CCN=C(O)C(N)Oc1ccccc1	0.643	0.672	<1
CCNC(=O)C(N)Oc1ccccc1	CCNC(O)=C(N)Oc1ccccc1	1.042	1.056	<1
CCNC(=O)C(N)SC	CCNC(O)C(=N)SC	0.852	0.855	<1
CCNC(=O)C(N)SC	CCNC(O)=C(N)SC	0.816	0.810	<1
CCNC(=O)C(N)SC	CCN=C(O)C(N)SC	0.685	0.706	<1
CCNC(=O)C(N)c1ccc(OC)cc1	CCN=C(O)C(N)c1ccc(OC)cc1	0.604	0.610	<1
CCNC(=O)C(N)c1ccc(OC)cc1	CCNC(O)=C(N)c1ccc(OC)cc1	0.926	0.938	<1
CCNC(=O)C(N)c1ccc(OC)cc1	CCNC(O)C(=N)c1ccc(OC)cc1	0.843	0.853	<1
CN(C)C(N)C(=O)NCC(=O)O	CN(C)C(=N)C(O)NCC(=O)O	0.613	0.599	<1
CN(C)C(N)C(=O)NCC(=O)O	CN(C)C(N)C(O)=NC=C(O)O	1.393	1.408	<1
CN(C)C(N)C(=O)NCC(=O)O	CN(C)C(N)C(O)=NCC(=O)O	0.597	0.597	<1
CN(C)C(N)C(=O)NCC(=O)O	CN(C)C(N)C(=O)NC=C(O)O	0.883	0.920	<1
CN(C)C(N)C(=O)NCC(C)(C)C	CN(C)C(=N)C(O)NCC(C)(C)C	0.697	0.677	<1
CN(C)C(N)C(=O)NCC(C)(C)C	CN(C)C(N)=C(O)NCC(C)(C)C	1.090	1.070	<1
CN(C)C(N)C(=O)NCC(C)(C)C	CN(C)C(N)C(O)=NCC(C)(C)C	0.559	0.561	<1
CN(C)C(N)C(=O)NCC(F)(F)F	CN(C)C(N)=C(O)NCC(F)(F)F	1.091	1.084	<1
CN(C)C(N)C(=O)NCC(F)(F)F	CN(C)C(=N)C(O)NCC(F)(F)F	0.614	0.594	<1
CN(C)C(N)C(=O)NCC(F)(F)F	CN(C)C(N)C(O)=NCC(F)(F)F	0.488	0.492	<1
CN(C)C(N)C(=O)NCC1CC1	CN(C)C(=N)C(O)NCC1CC1	0.743	0.751	<1
CN(C)C(N)C(=O)NCC1CC1	CN(C)C(N)=C(O)NCC1CC1	1.018	1.017	<1
CN(C)C(N)C(=O)NCC1CC1	CN(C)C(N)C(O)=NCC1CC1	0.543	0.566	<1
CN(C)C(N)C(=O)NCC1CO1	CN(C)C(N)C(O)=NCC1CO1	0.543	0.556	<1
CN(C)C(N)C(=O)NCC1CO1	CN(C)C(=N)C(O)NCC1CO1	0.685	0.680	<1
CN(C)C(N)C(=O)NCC1CO1	CN(C)C(N)=C(O)NCC1CO1	1.109	1.114	<1